**Calculated conformers (isolated molecules, atoms numbered as in the SMILES, hydrogens last, from a machine-learned potential, ±0.1 kcal/mol)**

**CC(=O)c1cccc(C(=O)O[C@@]2(F)CSCO2)c1C(C)C**

conformer  shape                                                                                               ΔE (kcal/mol)
1          C1-C2-C4-C5 63°; C7-C8-C9-O10 75°; C8-C9-O11-C12 179°; C9-O11-C12-F13 -70°; C8-C18-C19-C20 95°      0.00
2          C1-C2-C4-C5 63°; C7-C8-C9-O10 -45°; C8-C9-O11-C12 178°; C9-O11-C12-F13 -62°; C8-C18-C19-C20 102°    0.02
3          C1-C2-C4-C5 -33°; C7-C8-C9-O10 -120°; C8-C9-O11-C12 -169°; C9-O11-C12-F13 178°; C8-C18-C19-C20 42°  0.11
4          C1-C2-C4-C5 34°; C7-C8-C9-O10 120°; C8-C9-O11-C12 -180°; C9-O11-C12-F13 -180°; C8-C18-C19-C20 -42°  0.15
5          C1-C2-C4-C5 64°; C7-C8-C9-O10 138°; C8-C9-O11-C12 174°; C9-O11-C12-F13 61°; C8-C18-C19-C20 99°      0.56

**CC(=O)c1cccc(C(=O)Oc2ncc[nH]2)c1**

conformer  shape                                                                                                              ΔE (kcal/mol)
1          C1-C2-C4-C5 180°; C7-C8-C9-O10 0°; C8-C9-O11-C12 180°; C9-O11-C12-N13 -179°; hydrogen bond N16-H···O10 2.03 Å      0.00
2          C1-C2-C4-C5 -178°; C7-C8-C9-O10 -180°; C8-C9-O11-C12 -180°; C9-O11-C12-N13 180°; hydrogen bond N16-H···O10 2.03 Å  0.13
3          C1-C2-C4-C5 0°; C7-C8-C9-O10 -180°; C8-C9-O11-C12 180°; C9-O11-C12-N13 -180°; hydrogen bond N16-H···O10 2.03 Å     0.82
4          C1-C2-C4-C5 1°; C7-C8-C9-O10 0°; C8-C9-O11-C12 180°; C9-O11-C12-N13 -180°; hydrogen bond N16-H···O10 2.02 Å        1.18

**CC(=O)c1cccc(C(C)C)c1NC[C@@H]1C[C@@H]2C[C@@H]3CC[C@@]213**

conformer  shape                                                                                                                                 ΔE (kcal/mol)
1          C1-C2-C4-C5 -17°; C7-C8-C9-C10 -52°; C8-C12-N13-C14 67°; C12-N13-C14-C15 49°; N13-C14-C15-C16 172°; hydrogen bond N13-H···O3 1.86 Å   0.00
2          C1-C2-C4-C5 13°; C7-C8-C9-C10 55°; C8-C12-N13-C14 -68°; C12-N13-C14-C15 -175°; N13-C14-C15-C16 173°; hydrogen bond N13-H···O3 1.87 Å  1.27
3          C1-C2-C4-C5 11°; C7-C8-C9-C10 58°; C8-C12-N13-C14 -69°; C12-N13-C14-C15 170°; N13-C14-C15-C16 -69°; hydrogen bond N13-H···O3 1.86 Å   2.52
4          C1-C2-C4-C5 -6°; C7-C8-C9-C10 -58°; C8-C12-N13-C14 42°; C12-N13-C14-C15 125°; N13-C14-C15-C16 36°; hydrogen bond N13-H···O3 1.81 Å    3.76

**CC(=O)c1cccc(C(C)C)c1NC[C@@H]1C[C@@H]2C[C@H]3CC[C@@]231**

conformer  shape                                                                                                                                 ΔE (kcal/mol)
1          C1-C2-C4-C5 -11°; C7-C8-C9-C10 -57°; C8-C12-N13-C14 67°; C12-N13-C14-C15 69°; N13-C14-C15-C16 -71°; hydrogen bond N13-H···O3 1.85 Å   0.00
2          C1-C2-C4-C5 10°; C7-C8-C9-C10 -63°; C8-C12-N13-C14 -65°; C12-N13-C14-C15 159°; N13-C14-C15-C16 51°; hydrogen bond N13-H···O3 1.84 Å   0.05
3          C1-C2-C4-C5 -8°; C7-C8-C9-C10 -50°; C8-C12-N13-C14 57°; C12-N13-C14-C15 147°; N13-C14-C15-C16 167°; hydrogen bond N13-H···O3 1.82 Å   0.62
4          C1-C2-C4-C5 -12°; C7-C8-C9-C10 65°; C8-C12-N13-C14 72°; C12-N13-C14-C15 -177°; N13-C14-C15-C16 -64°; hydrogen bond N13-H···O3 1.87 Å  0.80
5          C1-C2-C4-C5 5°; C7-C8-C9-C10 -13°; C8-C12-N13-C14 -42°; C12-N13-C14-C15 -150°; N13-C14-C15-C16 -67°; hydrogen bond N13-H···O3 1.77 Å  1.11

**CC(=O)c1cccc(C(F)(F)F)c1/C=N/O**

conformer  shape                                                                            ΔE (kcal/mol)
1          C1-C2-C4-C5 126°; C7-C8-C9-F10 1°; C8-C13-C14-N15 146°; C14-N15-O16-H24 175°     0.00
2          C1-C2-C4-C5 -71°; C7-C8-C9-F10 123°; C8-C13-C14-N15 148°; C14-N15-O16-H24 -179°  0.95
3          C1-C2-C4-C5 -19°; C7-C8-C9-F10 -136°; C8-C13-C14-N15 77°; C14-N15-O16-H24 179°   1.96
4          C1-C2-C4-C5 147°; C7-C8-C9-F10 14°; C8-C13-C14-N15 -74°; C14-N15-O16-H24 -178°   2.83